Calculated electron affinities of radicals (isolated molecules, 298.15 K, machine-learned potential, ±0.5 kcal/mol)

radical,anion,electron affinity (kcal/mol)
Fc1ccnc([S])n1,Fc1ccnc([S-])n1,69.9